# Deprotonation enthalpies (calculated, gas phase, 298.15 K, machine-learned potential, ±2 kJ/mol)

## C#CC1CCC(=O)C(C#N)C1

{"ion_formed": "C#CC1CCC(=O)[C-](C#N)C1", "atom": "C", "deprotonation_enthalpy_kj_per_mol": 1409}
{"ion_formed": "C#CC1C[CH-]C(=O)C(C#N)C1", "atom": "C", "deprotonation_enthalpy_kj_per_mol": 1467}
{"ion_formed": "[C-]#CC1CCC(=O)C(C#N)C1", "atom": "C", "deprotonation_enthalpy_kj_per_mol": 1515}

## C#CC1CCC(=O)C(C(=O)OC)C1

{"ion_formed": "C#CC1CCC(=O)[C-](C(=O)OC)C1", "atom": "C", "deprotonation_enthalpy_kj_per_mol": 1444}
{"ion_formed": "C#CC1C[CH-]C(=O)C(C(=O)OC)C1", "atom": "C", "deprotonation_enthalpy_kj_per_mol": 1500}
{"ion_formed": "[C-]#CC1CCC(=O)C(C(=O)OC)C1", "atom": "C", "deprotonation_enthalpy_kj_per_mol": 1541}

## C#CC1CCC(=O)C(C(C)(C)C)C1

{"ion_formed": "C#CC1CCC(=O)[C-](C(C)(C)C)C1", "atom": "C", "deprotonation_enthalpy_kj_per_mol": 1509}
{"ion_formed": "C#CC1C[CH-]C(=O)C(C(C)(C)C)C1", "atom": "C", "deprotonation_enthalpy_kj_per_mol": 1528}
{"ion_formed": "[C-]#CC1CCC(=O)C(C(C)(C)C)C1", "atom": "C", "deprotonation_enthalpy_kj_per_mol": 1550}